## Conformers, calculated (isolated molecules, atoms numbered as in the SMILES, hydrogens last, machine-learned potential, ±0.1 kcal/mol)

### NN[C@@H](CF)C(=O)O

| conformer | shape | energy above the lowest (kcal/mol) |
| --- | --- | --- |
| 1 | H9-N1-N2-C3 160°; N1-N2-C3-C4 169°; N2-C3-C4-F5 -61°; N2-C3-C6-O7 -140°; C3-C6-O8-H15 -3° | 0.00 |
| 2 | H9-N1-N2-C3 89°; N1-N2-C3-C4 175°; N2-C3-C4-F5 -70°; N2-C3-C6-O7 -17°; C3-C6-O8-H15 179° | 1.64 |
| 3 | H9-N1-N2-C3 -87°; N1-N2-C3-C4 -62°; N2-C3-C4-F5 -151°; N2-C3-C6-O7 11°; C3-C6-O8-H15 -179° | 1.93 |
| 4 | H9-N1-N2-C3 93°; N1-N2-C3-C4 81°; N2-C3-C4-F5 69°; N2-C3-C6-O7 14°; C3-C6-O8-H15 -179° | 2.56 |
| 5 | H9-N1-N2-C3 -95°; N1-N2-C3-C4 54°; N2-C3-C4-F5 57°; N2-C3-C6-O7 162°; C3-C6-O8-H15 -178° | 2.87 |

### O=C(/C=C(/O)CO)Cc1ccccc1

| conformer | shape | energy above the lowest (kcal/mol) |
| --- | --- | --- |
| 1 | O1-C2-C3-C4 -2°; C3-C4-O5-H16 180°; C3-C4-C6-O7 -176°; C4-C6-O7-H19 -143°; O1-C2-C8-C9 -107°; hydrogen bond O5-H···O7 1.85 Å | 0.00 |
| 2 | O1-C2-C3-C4 1°; C3-C4-O5-H16 -180°; C3-C4-C6-O7 177°; C4-C6-O7-H19 -112°; O1-C2-C8-C9 -99°; hydrogen bond O5-H···O7 1.87 Å | 0.02 |
| 3 | O1-C2-C3-C4 2°; C3-C4-O5-H16 -180°; C3-C4-C6-O7 177°; C4-C6-O7-H19 -110°; O1-C2-C8-C9 110°; hydrogen bond O5-H···O7 1.87 Å | 0.03 |
| 4 | O1-C2-C3-C4 0°; C3-C4-O5-H16 -180°; C3-C4-C6-O7 -179°; C4-C6-O7-H19 -128°; O1-C2-C8-C9 -99°; hydrogen bond O5-H···O7 1.85 Å | 0.04 |
| 5 | O1-C2-C3-C4 0°; C3-C4-O5-H16 -180°; C3-C4-C6-O7 -178°; C4-C6-O7-H19 -132°; O1-C2-C8-C9 119°; hydrogen bond O5-H···O7 1.85 Å | 0.10 |

### O=C(Br)C(=O)c1ccc(F)cc1

| conformer | shape | energy above the lowest (kcal/mol) |
| --- | --- | --- |
| 1 | O1-C2-C4-O5 123°; C2-C4-C6-C7 -6° | 0.00 |
| 2 | O1-C2-C4-O5 179°; C2-C4-C6-C7 179° | 1.11 |

### CN(C)/C=C/C=C\Cl

| conformer | shape | energy above the lowest (kcal/mol) |
| --- | --- | --- |
| 1 | C1-N2-C4-C5 151°; C4-C5-C6-C7 -180° | 0.00 |
| 2 | C1-N2-C4-C5 -154°; C4-C5-C6-C7 -2° | 3.54 |

### CN(C)/C=C\C=C/Cl

| conformer | shape | energy above the lowest (kcal/mol) |
| --- | --- | --- |
| 1 | C1-N2-C4-C5 -4°; C4-C5-C6-C7 -176° | 0.00 |
| 2 | C1-N2-C4-C5 60°; C4-C5-C6-C7 -171° | 0.81 |
| 3 | C1-N2-C4-C5 -177°; C4-C5-C6-C7 -48° | 3.36 |

### COC(=C=O)CS

| conformer | shape | energy above the lowest (kcal/mol) |
| --- | --- | --- |
| 1 | C1-O2-C3-C4 -103°; O2-C3-C6-S7 62°; C3-C6-S7-H13 -49° | 0.00 |
| 2 | C1-O2-C3-C4 -80°; O2-C3-C6-S7 -68°; C3-C6-S7-H13 -66° | 0.01 |
| 3 | C1-O2-C3-C4 -8°; O2-C3-C6-S7 -66°; C3-C6-S7-H13 58° | 0.07 |
| 4 | C1-O2-C3-C4 18°; O2-C3-C6-S7 69°; C3-C6-S7-H13 71° | 0.82 |
| 5 | C1-O2-C3-C4 7°; O2-C3-C6-S7 73°; C3-C6-S7-H13 -168° | 1.85 |